**Computed electron affinities of radicals (gas phase, 298.15 K, machine-learned potential, ±2 kJ/mol)**

radical	anion	electron affinity (kJ/mol)
CC[C](N)C(=O)OCOC(C)=O	CC[C-](N)C(=O)OCOC(C)=O	122.9
CCC([NH])C(=O)OCOC(C)=O	CCC([NH-])C(=O)OCOC(C)=O	139.5
[CH2]C(=O)OCOC(=O)C(N)CC	[CH2-]C(=O)OCOC(=O)C(N)CC	216.7
[CH2]C(=O)NC1CCC(C2CC2)C1	[CH2-]C(=O)NC1CCC(C2CC2)C1	154.5
CC(=O)[N]C1CCC(C2CC2)C1	CC(=O)[N-]C1CCC(C2CC2)C1	261.3
CC(C)(C)CC(O)C([O])Oc1ccccc1	CC(C)(C)CC(O)C([O-])Oc1ccccc1	320.4
COC(=O)[CH]C(C)(C)F	COC(=O)[CH-]C(C)(C)F	185.2
C=C(C)CC(C)[O]	C=C(C)CC(C)[O-]	205.7
[CH2]C(=O)NC1CCC(=O)C(C(F)(F)F)C1	[CH2-]C(=O)NC1CCC(=O)C(C(F)(F)F)C1	196.8
CC(=O)[N]C1CCC(=O)C(C(F)(F)F)C1	CC(=O)[N-]C1CCC(=O)C(C(F)(F)F)C1	325.5
CC(=O)NC1C[CH]C(=O)C(C(F)(F)F)C1	CC(=O)NC1C[CH-]C(=O)C(C(F)(F)F)C1	234.7
CC(=O)NC1CCC(=O)[C](C(F)(F)F)C1	CC(=O)NC1CCC(=O)[C-](C(F)(F)F)C1	273.0
CC(C[O])c1cc([N+](=O)[O-])c2ncccc2c1	CC(C[O-])c1cc([N+](=O)[O-])c2ncccc2c1	252.5
CC(C)CO[O]	CC(C)CO[O-]	124.5
CSCCCC[O]	CSCCCC[O-]	210.1
COC1[N]C(=O)C1CC(C)=O	COC1[N-]C(=O)C1CC(C)=O	317.8
COC1NC(=O)[C]1CC(C)=O	COC1NC(=O)[C-]1CC(C)=O	210.3
COC1NC(=O)C1[CH]C(C)=O	COC1NC(=O)C1[CH-]C(C)=O	221.6
[CH2]C(=O)CC1C(=O)NC1OC	[CH2-]C(=O)CC1C(=O)NC1OC	223.1